## Calculated bonds broken and formed (isolated molecules, 298.15 K, bond dissociation enthalpies in kJ/mol, machine-learned potential, ±2 kJ/mol)

Cc1cc(F)on1 + water (O) → OCc1cc(F)on1 + hydrogen ([H][H])
Broken: C-H in Cc1cc(F)on1 392.4, O-H in water (O) 496.4
Formed: C-O in OCc1cc(F)on1 351.6, H-H in hydrogen ([H][H]) 435.4
ΔH = 888.8 - 787.0 = 101.8 kJ/mol

CS(=O)(=O)c1ccc(C(F)(F)F)c([N+](=O)[O-])c1 + chloromethane (CCl) → methane (C) + CS(=O)(=O)c1cc([N+](=O)[O-])c(C(F)(F)F)cc1Cl
Broken: H-C in CS(=O)(=O)c1ccc(C(F)(F)F)c([N+](=O)[O-])c1 484.2, C-Cl in chloromethane (CCl) 349.7
Formed: H-C in methane (C) 438.0, C-Cl in CS(=O)(=O)c1cc([N+](=O)[O-])c(C(F)(F)F)cc1Cl 396.8
ΔH = 833.9 - 834.8 = -0.9 kJ/mol

CCNC(=O)NCCN + methane (C) → CCCN + CCNC(N)=O
Broken: C-N in CCNC(=O)NCCN 384.2, C-H in methane (C) 438.0
Formed: C-C in CCCN 375.2, N-H in CCNC(N)=O 448.5
ΔH = 822.2 - 823.7 = -1.5 kJ/mol